Calculated bond dissociation enthalpies (gas phase, 298.15 K, machine-learned potential, ±2 kJ/mol)

COC(=O)N1CCC(CN)C1

{"bond": "C-O", "radicals_formed": "methyl radical ([CH3]) + NCC1CCN(C([O])=O)C1", "bond_dissociation_enthalpy_kj_per_mol": 359}
{"bond": "C-O", "radicals_formed": "methoxy radical (C[O]) + NCC1CCN([C]=O)C1", "bond_dissociation_enthalpy_kj_per_mol": 413}
{"bond": "C-N", "radicals_formed": "CO[C]=O + NCC1CC[N]C1", "bond_dissociation_enthalpy_kj_per_mol": 404}
{"bond": "C-C", "radicals_formed": "COC(=O)N1C[CH]CC1 + [CH2]N", "bond_dissociation_enthalpy_kj_per_mol": 340}
{"bond": "C-N", "radicals_formed": "[CH2]C1CCN(C(=O)OC)C1 + amino radical ([NH2])", "bond_dissociation_enthalpy_kj_per_mol": 358}
{"bond": "C-H", "radicals_formed": "[CH2]OC(=O)N1CCC(CN)C1 + hydrogen atom ([H])", "bond_dissociation_enthalpy_kj_per_mol": 414}
{"bond": "C-H", "radicals_formed": "COC(=O)N1[CH]CC(CN)C1 + hydrogen atom ([H])", "bond_dissociation_enthalpy_kj_per_mol": 386}
{"bond": "C-H", "radicals_formed": "COC(=O)N1C[CH]C(CN)C1 + hydrogen atom ([H])", "bond_dissociation_enthalpy_kj_per_mol": 416}
{"bond": "C-H", "radicals_formed": "COC(=O)N1CC[C](CN)C1 + hydrogen atom ([H])", "bond_dissociation_enthalpy_kj_per_mol": 407}
{"bond": "C-H", "radicals_formed": "COC(=O)N1CCC([CH]N)C1 + hydrogen atom ([H])", "bond_dissociation_enthalpy_kj_per_mol": 384}
{"bond": "N-H", "radicals_formed": "COC(=O)N1CCC(C[NH])C1 + hydrogen atom ([H])", "bond_dissociation_enthalpy_kj_per_mol": 416}
{"bond": "C-H", "radicals_formed": "COC(=O)N1[CH]C(CN)CC1 + hydrogen atom ([H])", "bond_dissociation_enthalpy_kj_per_mol": 384}

c1cc2c(cn1)CCOC2

{"bond": "C-H", "radicals_formed": "[c]1cc2c(cn1)CCOC2 + hydrogen atom ([H])", "bond_dissociation_enthalpy_kj_per_mol": 450}
{"bond": "C-H", "radicals_formed": "[c]1cncc2c1COCC2 + hydrogen atom ([H])", "bond_dissociation_enthalpy_kj_per_mol": 472}
{"bond": "C-H", "radicals_formed": "[c]1nccc2c1CCOC2 + hydrogen atom ([H])", "bond_dissociation_enthalpy_kj_per_mol": 447}
{"bond": "C-H", "radicals_formed": "[CH]1COCc2ccncc21 + hydrogen atom ([H])", "bond_dissociation_enthalpy_kj_per_mol": 369}
{"bond": "C-H", "radicals_formed": "[CH]1Cc2cnccc2CO1 + hydrogen atom ([H])", "bond_dissociation_enthalpy_kj_per_mol": 406}
{"bond": "C-H", "radicals_formed": "[CH]1OCCc2cnccc21 + hydrogen atom ([H])", "bond_dissociation_enthalpy_kj_per_mol": 342}